Reaction energies, calculated (isolated molecules, 298.15 K, ±0.6 to 1.2 kcal/mol):

reaction: reaction enthalpy (kcal/mol)
FC(F)(F)Oc1nnncc1OCC1CCOCN1 + O[N+](=O)[O-] (nitric acid) -> O=[N+]([O-])c1nnnc(OC(F)(F)F)c1OCC1CCOCN1 + O (water): -19.3
FC(F)(F)Oc1nnncc1OCC1CCOCN1 + ClCl (chlorine) -> FC(F)(F)Oc1nnncc1OCC1CC(Cl)OCN1 + Cl (hydrogen chloride): -33.7
FC(F)(F)Oc1nnncc1OCC1CCOCN1 + C (methane) -> CC1CCOCN1 + COc1cnnnc1OC(F)(F)F: 3.5
FC(F)(F)Oc1nnncc1OCC1CCOCN1 + ClCl (chlorine) -> FC(F)(F)Oc1nnncc1OC(Cl)C1CCOCN1 + Cl (hydrogen chloride): -32.4
FC(F)(F)Oc1nnoc1C(F)(F)F + C (methane) -> Cc1onnc1OC(F)(F)F + FC(F)F (fluoroform): -8.1
FC(F)(F)c1c[nH]nn1 + O[N+](=O)[O-] (nitric acid) -> O=[N+]([O-])c1[nH]nnc1C(F)(F)F + O (water): -17.5
FC(F)(F)c1c[nH]nn1 + ClCl (chlorine) -> FC(F)(F)c1nn[nH]c1Cl + Cl (hydrogen chloride): -22.2
FC(F)(F)c1c[nH]nn1 + C (methane) -> Cc1c[nH]nn1 + FC(F)F (fluoroform): 1.4
FC(F)(F)c1ccc(Oc2ncon2)cc1 + O[N+](=O)[O-] (nitric acid) -> O=[N+]([O-])c1cc(C(F)(F)F)ccc1Oc1ncon1 + O (water): -23.0
FC(F)(F)c1ccc(Oc2ncon2)cc1 + O[N+](=O)[O-] (nitric acid) -> O=[N+]([O-])c1cc(Oc2ncon2)ccc1C(F)(F)F + O (water): -20.9
FC(F)(F)c1ccc(Oc2ncon2)cc1 + ClCl (chlorine) -> FC(F)(F)c1ccc(Oc2noc(Cl)n2)cc1 + Cl (hydrogen chloride): -25.3
FC(F)(F)c1ccc(Oc2ncon2)cc1 + ClCl (chlorine) -> FC(F)(F)c1ccc(Oc2ncon2)cc1Cl + Cl (hydrogen chloride): -25.4
FC(F)(F)c1cccc2c1CCCC2C=Nc1cccnc1 + ClCl (chlorine) -> FC(F)(F)c1cc(Cl)cc2c1CCCC2C=Nc1cccnc1 + Cl (hydrogen chloride): -28.6
FC(F)(F)c1cccc2c1CCCC2C=Nc1cccnc1 + O[N+](=O)[O-] (nitric acid) -> O=[N+]([O-])c1ccc(N=CC2CCCc3c2cccc3C(F)(F)F)cn1 + O (water): -28.7
FC(F)(F)c1cccc2c1CCCC2C=Nc1cccnc1 + C (methane) -> C=Nc1cccnc1 + CC1CCCc2c1cccc2C(F)(F)F: 9.1
FC(F)(F)c1cccc2c1CCCC2C=Nc1cccnc1 + C (methane) -> Cc1cccc2c1CCCC2C=Nc1cccnc1 + FC(F)F (fluoroform): 4.4
FC(F)(F)c1ccsn1 + O[N+](=O)[O-] (nitric acid) -> O=[N+]([O-])c1csnc1C(F)(F)F + O (water): -20.1
FC(F)(F)c1ccsn1 + O[N+](=O)[O-] (nitric acid) -> O=[N+]([O-])c1cc(C(F)(F)F)ns1 + O (water): -21.0
FC(F)(F)c1ccsn1 + ClCl (chlorine) -> FC(F)(F)c1nscc1Cl + Cl (hydrogen chloride): -24.1